## Enthalpies of homolysis, calculated (isolated molecules, 298.15 K, some bonds left out, ±0.4 kcal/mol)

### FC(F)(F)CP

{"bond": "C-P", "radicals_formed": "[CH2]C(F)(F)F + [PH2]", "enthalpy_of_homolysis_kcal_per_mol": 73.3}
{"bond": "P-H", "radicals_formed": "FC(F)(F)C[PH] + [H] (hydrogen atom)", "enthalpy_of_homolysis_kcal_per_mol": 82.5}
{"bond": "C-C", "radicals_formed": "F[C](F)F + [CH2]P", "enthalpy_of_homolysis_kcal_per_mol": 96.4}
{"bond": "C-H", "radicals_formed": "FC(F)(F)[CH]P + [H] (hydrogen atom)", "enthalpy_of_homolysis_kcal_per_mol": 99.1}
{"bond": "C-F", "radicals_formed": "[F] (fluorine atom) + F[C](F)CP", "enthalpy_of_homolysis_kcal_per_mol": 125.9}

### CC(=O)NC(C)N=O

{"bond": "C-N", "radicals_formed": "C[CH]NC(C)=O + [N]=O", "enthalpy_of_homolysis_kcal_per_mol": 35.8}
{"bond": "C-C", "radicals_formed": "CC(=O)N[CH]N=O + [CH3] (methyl radical)", "enthalpy_of_homolysis_kcal_per_mol": 60.6}
{"bond": "C-N", "radicals_formed": "CC([NH])=O + C[CH]N=O", "enthalpy_of_homolysis_kcal_per_mol": 67.0}
{"bond": "C-H", "radicals_formed": "C[C](N=O)NC(C)=O + [H] (hydrogen atom)", "enthalpy_of_homolysis_kcal_per_mol": 69.4}
{"bond": "C-C", "radicals_formed": "[CH3] (methyl radical) + CC(N=O)N[C]=O", "enthalpy_of_homolysis_kcal_per_mol": 89.4}
{"bond": "C-N", "radicals_formed": "C[C]=O (acetyl radical) + CC([NH])N=O", "enthalpy_of_homolysis_kcal_per_mol": 96.0}
{"bond": "C-H", "radicals_formed": "[CH2]C(=O)NC(C)N=O + [H] (hydrogen atom)", "enthalpy_of_homolysis_kcal_per_mol": 98.4}